Geometry and vibrations of OC[C@H]1C[C@H](O)CC[C@](O)(/C=N\O)C1, C9H17NO4, computed (isolated molecules, Å, at the energy minimum):

31
C9H17NO4
O 1.5586 0.1098 -2.3499
H 2.4908 -0.1092 -2.2941
H 1.5977 -1.8652 2.2086
H -0.8623 -1.4693 0.8356
C -1.1918 1.8762 1.0116
H -3.5746 3.4662 0.1979
C 1.8609 -0.8481 1.8947
C -0.9549 0.7131 -1.1564
H -0.8995 -0.4468 -2.9561
C -0.6518 -0.5842 -1.9032
C -1.3258 0.5318 0.3219
C 0.8133 -0.9986 -1.8454
H -1.7917 1.2303 -1.6249
H 0.9426 -1.8512 -2.5214
H -0.3244 2.0509 1.6392
H 0.9003 -2.3983 -0.2291
H 3.7542 -1.0120 2.3290
O -2.6443 0.0165 0.4641
C -0.4455 -0.4843 1.0492
O -3.0733 2.6538 0.1052
C 1.3299 -1.4219 -0.4768
H 1.6259 -0.1676 2.7189
H 1.3495 0.5454 0.3895
H -0.0945 1.3769 -1.2456
H -0.5788 -0.3264 2.1229
H -1.2804 -1.3972 -1.5339
H 2.4097 -1.5679 -0.5561
H -3.2513 0.7200 0.2118
C 1.0389 -0.4637 0.6774
O 3.2393 -0.7659 1.5597
N -1.9668 2.8868 0.9555

Harmonic vibrations (cm^-1): 58, 74, 84, 106, 143, 201, 210, 224, 239, 255, 270, 296, 306, 332, 369, 392, 400, 444, 466, 472, 498, 517, 557, 599, 709, 726, 786, 832, 854, 877, 889, 896, 921, 929, 970, 1004, 1040, 1057, 1062, 1092, 1104, 1112, 1127, 1153, 1181, 1213, 1232, 1245, 1250, 1269, 1294, 1306, 1326, 1333, 1344, 1366, 1375, 1393, 1397, 1402, 1414, 1433, 1444, 1455, 1485, 1490, 1499, 1509, 1524, 1707, 2989, 2994, 3017, 3026, 3033, 3043, 3050, 3062, 3069, 3086, 3095, 3107, 3157, 3785, 3839, 3852, 3860
Zero-point energy: 168.1 kcal/mol
Entropy at 298.15 K (vibrations below 60 cm^-1 counted as 60): 494.4 J/(mol K)
Rotational constants (GHz): 0.967, 0.464, 0.378